**Calculated conformers of COC[C@@H]1NC(=O)[C@H]1N (isolated molecules, atoms numbered as in the SMILES, hydrogens last, ±0.4 kJ/mol)**

conformer,shape,ΔE (kJ/mol)
1,C1-O2-C3-C4 177°; O2-C3-C4-N5 -68°; C6-C8-N9-H18 -41°,0.0
2,C1-O2-C3-C4 -179°; O2-C3-C4-N5 55°; C6-C8-N9-H18 36°,0.9
3,C1-O2-C3-C4 179°; O2-C3-C4-N5 171°; C6-C8-N9-H18 -172°,1.6